# Calculated enthalpies of isomers (isolated molecules, 298.15 K, machine-learned potential, ±1.3 kJ/mol)

## C14H16FN3O3

| isomer | ΔH relative to the lowest isomer listed (kJ/mol) |
| --- | --- |
| CC(=O)N1CC[C@H](C(=O)Nc2ccccc2C(N)=O)[C@H]1F | 0 |
| CC(=O)N1CC[C@H](C(=O)Nc2ccccc2C(N)=O)[C@@H]1F | 3 |

## C7H7FN8O5S2

| isomer | ΔH relative to the lowest isomer listed (kJ/mol) |
| --- | --- |
| CS(=O)(=O)[C@H](c1nnns1)[C@H](n1ncnc1/C(F)=N/O)[N+](=O)[O-] | 0 |
| CS(=O)(=O)[C@H](c1nnns1)[C@@H](n1ncnc1/C(F)=N/O)[N+](=O)[O-] | 5 |
| CS(=O)(=O)[C@H](c1nnns1)[C@H](n1ncnc1/C(F)=N\O)[N+](=O)[O-] | 10 |
| CS(=O)(=O)[C@H](c1nnns1)[C@@H](n1ncnc1/C(F)=N\O)[N+](=O)[O-] | 18 |